Calculated heats of reaction (isolated molecules, 298.15 K, machine-learned potential, ±0.6 kcal/mol)

reaction	ΔH (kcal/mol)	Gibbs energy of reaction (kcal/mol)
NC(N)C(=O)NCCl + chlorine, ClCl ⇌ NC(N)(Cl)C(=O)NCCl + hydrogen chloride, Cl	-32.8	-32.0
NC(N)C(=O)NCCl + water, O ⇌ NC(N)C(=O)O + NCCl	4.5	3.6
NC(N)C(=O)NCCl + methane, C ⇌ CC(N)N + O=CNCCl	11.9	9.5
NC(N)C(=O)NCCl + methane, C ⇌ CC(=O)NCCl + NCN	9.2	7.2
CCOc1ccnnc1 + methane, C ⇌ ethane, CC + COc1ccnnc1	6.1	5.3
CCOc1ccnnc1 + chlorine, ClCl ⇌ CCOc1cnncc1Cl + hydrogen chloride, Cl	-26.5	-26.1
CCOc1ccnnc1 + chlorine, ClCl ⇌ ClCCOc1ccnnc1 + hydrogen chloride, Cl	-26.2	-25.8
CCOc1ccnnc1 + chlorine, ClCl ⇌ CCOc1ccnnc1Cl + hydrogen chloride, Cl	-28.2	-27.6
CC(=O)NC1CCS1 + water, O ⇌ acetic acid, CC(=O)O + NC1CCS1	2.7	1.9
CC(=O)NC1CCS1 + chlorine, ClCl ⇌ CC(=O)NC1CC(Cl)S1 + hydrogen chloride, Cl	-29.6	-29.0
CC(=O)NC1CCS1 + chlorine, ClCl ⇌ CC(=O)NC1SCC1Cl + hydrogen chloride, Cl	-29.7	-28.4
CC(=O)NC1CCS1 + methane, C ⇌ ethane, CC + O=CNC1CCS1	9.0	8.9